**Conformers of COc1cccc(C(=O)NCC(N)=O)c1, calculated (isolated molecules, atoms numbered as in the SMILES, hydrogens last, ±0.4 kJ/mol)**

| conformer | shape | ΔE (kJ/mol) |
| --- | --- | --- |
| 1 | C1-O2-C3-C4 179°; C6-C7-C8-O9 -159°; C7-C8-N10-C11 -178°; C8-N10-C11-C12 -83°; N10-C11-C12-N13 68°; hydrogen bond N13-H···O9 2.02 Å | 0.00 |
| 2 | C1-O2-C3-C4 -2°; C6-C7-C8-O9 22°; C7-C8-N10-C11 -178°; C8-N10-C11-C12 -83°; N10-C11-C12-N13 66°; hydrogen bond N13-H···O9 2.02 Å | 2.76 |
| 3 | C1-O2-C3-C4 180°; C6-C7-C8-O9 -163°; C7-C8-N10-C11 178°; C8-N10-C11-C12 -174°; N10-C11-C12-N13 -175° | 3.11 |
| 4 | C1-O2-C3-C4 2°; C6-C7-C8-O9 155°; C7-C8-N10-C11 -180°; C8-N10-C11-C12 82°; N10-C11-C12-N13 -68°; hydrogen bond N13-H···O9 2.01 Å | 3.17 |
| 5 | C1-O2-C3-C4 0°; C6-C7-C8-O9 -157°; C7-C8-N10-C11 179°; C8-N10-C11-C12 83°; N10-C11-C12-N13 -69°; hydrogen bond N13-H···O9 2.03 Å | 3.92 |